Tautomers, calculated (isolated molecules, 298.15 K, ±0.018 eV)

| tautomer A | tautomer B | ΔH (A to B) (eV) | ΔG (A to B) (eV) | B at equilibrium (%) |
| --- | --- | --- | --- | --- |
| COc1cnc(OC(C)=O)[nH]1 | COc1c[nH]c(OC(C)=O)n1 | -0.114 | -0.123 | >99 |
| C=C(O)Oc1nc(OC)c[nH]1 | COc1c[nH]c(OC(C)=O)n1 | -1.004 | -1.048 | >99 |
| C=C(O)Oc1ncc(OC)[nH]1 | COc1c[nH]c(OC(C)=O)n1 | -1.079 | -1.120 | >99 |
| COc1cnc(S(C)(=O)=O)[nH]1 | COc1c[nH]c(S(C)(=O)=O)n1 | -0.114 | -0.116 | 99 |
| COc1cnc([N+](=O)[O-])[nH]1 | COc1c[nH]c([N+](=O)[O-])n1 | -0.104 | -0.108 | 99 |
| COc1cnc[nH]1 | COc1c[nH]cn1 | -0.114 | -0.123 | >99 |
| COc1ncc(Br)[nH]1 | COc1nc(Br)c[nH]1 | -0.063 | -0.060 | 91 |
| COc1ncc(C(F)(F)F)[nH]1 | COc1nc(C(F)(F)F)c[nH]1 | -0.120 | -0.113 | 99 |
| COc1ncc(C)[nH]1 | COc1nc(C)c[nH]1 | -0.028 | -0.028 | 75 |
| COc1ncc(Cc2ccccc2)[nH]1 | COc1nc(Cc2ccccc2)c[nH]1 | -0.029 | -0.028 | 75 |
| COC1=NCC(=O)N1 | COc1nc(O)c[nH]1 | 0.500 | 0.491 | <1 |
| COc1ncc(O)[nH]1 | COc1nc(O)c[nH]1 | -0.209 | -0.197 | >99 |
| COC1=NCC(O)=N1 | COc1nc(O)c[nH]1 | 0.004 | -0.024 | 72 |
| COC1=NC(=O)CN1 | COc1nc(O)c[nH]1 | 0.375 | 0.364 | <1 |
| COc1ncc(S(C)(=O)=O)[nH]1 | COc1nc(S(C)(=O)=O)c[nH]1 | -0.027 | -0.020 | 69 |
| COC1=NCC(=S)N1 | COc1nc(S)c[nH]1 | 0.091 | 0.063 | 8 |
| COC1=NCC(S)=N1 | COc1nc(S)c[nH]1 | -0.228 | -0.255 | >99 |
| COc1ncc(S)[nH]1 | COc1nc(S)c[nH]1 | 0.026 | 0.015 | 36 |
| COC1=NC(=S)CN1 | COc1nc(S)c[nH]1 | -0.096 | -0.118 | 99 |
| COC1=NC([N+](=O)[O-])C=N1 | COc1nc([N+](=O)[O-])c[nH]1 | -0.614 | -0.612 | >99 |
| COC1=NC(=[N+]([O-])O)C=N1 | COc1nc([N+](=O)[O-])c[nH]1 | -0.603 | -0.626 | >99 |
| COc1ncc([N+](=O)[O-])[nH]1 | COc1nc([N+](=O)[O-])c[nH]1 | 0.014 | 0.009 | 41 |